Calculated conformers (isolated molecules, atoms numbered as in the SMILES, hydrogens last, machine-learned potential, ±0.004 eV):

**CC#CC/C=C\F**

conformer: shape | relative energy (eV)
1: C3-C4-C5-C6 -126° | 0.000
2: C3-C4-C5-C6 0° | 0.119

**CC#CC/C=C/N(C)C**

1: C3-C4-C5-C6 -4°; C5-C6-N7-C8 -145° | 0.000
2: C3-C4-C5-C6 3°; C5-C6-N7-C8 9° | 0.000
3: C3-C4-C5-C6 125°; C5-C6-N7-C8 8° | 0.019
4: C3-C4-C5-C6 117°; C5-C6-N7-C8 -8° | 0.022

**CC#CC/C=C\N(C)C**

1: C3-C4-C5-C6 105°; C5-C6-N7-C8 164° | 0.000
2: C3-C4-C5-C6 -142°; C5-C6-N7-C8 163° | 0.018
3: C3-C4-C5-C6 -88°; C5-C6-N7-C8 -149° | 0.018
4: C3-C4-C5-C6 89°; C5-C6-N7-C8 5° | 0.019
5: C3-C4-C5-C6 142°; C5-C6-N7-C8 -147° | 0.055

**CC#CC/C=C/OC**

1: C3-C4-C5-C6 0°; C5-C6-O7-C8 0° | 0.000
2: C3-C4-C5-C6 -1°; C5-C6-O7-C8 0° | 0.001
3: C3-C4-C5-C6 120°; C5-C6-O7-C8 1° | 0.012
4: C3-C4-C5-C6 -120°; C5-C6-O7-C8 0° | 0.012
5: C3-C4-C5-C6 1°; C5-C6-O7-C8 171° | 0.083

**CC#CC/C=C\OC**

1: C3-C4-C5-C6 -132°; C5-C6-O7-C8 164° | 0.000
2: C3-C4-C5-C6 -94°; C5-C6-O7-C8 9° | 0.136
3: C3-C4-C5-C6 97°; C5-C6-O7-C8 -13° | 0.136

**CC#CC/C=C/c1ccc(C(F)(F)F)cc1**

1: C3-C4-C5-C6 1°; C5-C6-C7-C8 -164°; C9-C10-C11-F12 163° | 0.000
2: C3-C4-C5-C6 124°; C5-C6-C7-C8 15°; C9-C10-C11-F12 96° | 0.031
3: C3-C4-C5-C6 123°; C5-C6-C7-C8 -15°; C9-C10-C11-F12 141° | 0.033